Calculated deprotonation enthalpies (isolated molecules, 298.15 K, ±0.5 kcal/mol):

NC(O)(S)CC1CO1

ion formed: atom, deprotonation enthalpy (kcal/mol)
NC(O)([S-])CC1CO1: S, 339.1

NCCC=C=CCF

[NH-]CCC=C=CCF: N, 387.8